Calculated positions (bohr) and forces (hartree/bohr, ±0.00018), distorted molecules. Atoms in the order of the SMILES, hydrogens last

# CC(C)CC(=S)OCCF

Energy above the relaxed shape: 0.0131 hartree

atom x y z Fx Fy Fz
C1 1.876 -0.978 -2.826 0.0174 -0.0180 -0.0222
C2 2.153 1.753 -2.313 -0.0080 0.0289 0.0427
C3 2.016 3.399 -4.602 -0.0137 -0.0167 -0.0265
C4 0.023 2.630 -0.417 0.0419 0.0028 0.0073
C5 0.196 1.251 2.039 -0.0282 -0.0231 0.0023
S6 2.177 1.726 4.349 0.0006 0.0023 -0.0062
O7 -1.654 -0.588 2.103 0.0254 0.0199 0.0086
C8 -1.704 -2.191 4.308 -0.0183 -0.0120 -0.0434
C9 -3.809 -4.021 3.724 -0.0204 -0.0055 0.0445
F10 -3.193 -5.663 1.856 0.0059 -0.0042 -0.0133
H11 0.066 -1.413 -3.638 -0.0101 -0.0007 -0.0065
H12 2.054 -2.158 -1.184 0.0030 -0.0028 0.0101
H13 3.349 -1.575 -4.188 -0.0078 0.0002 0.0058
H14 3.945 2.138 -1.316 -0.0042 -0.0038 -0.0041
H15 3.542 2.865 -5.887 -0.0043 0.0016 -0.0036
H16 2.178 5.369 -4.234 0.0035 0.0155 0.0085
H17 0.151 3.140 -5.566 0.0153 -0.0004 0.0034
H18 0.251 4.605 0.028 0.0049 0.0085 -0.0016
H19 -1.740 2.428 -1.293 -0.0286 -0.0098 -0.0099
H20 -2.046 -1.143 5.965 -0.0054 0.0142 0.0198
H21 0.034 -3.194 4.460 0.0159 -0.0060 0.0025
H22 -4.168 -5.183 5.482 0.0031 0.0115 -0.0165
H23 -5.609 -3.061 3.259 0.0120 -0.0026 -0.0013

# CCCO[SiH2]OC(C)=O

Energy above the relaxed shape: 0.0436 hartree

atom x y z Fx Fy Fz
C1 -2.146 -1.450 -2.993 0.0099 -0.1317 -0.0163
C2 -2.896 -3.516 -0.967 -0.0031 -0.0073 0.0013
C3 -1.995 -2.791 1.650 0.0381 -0.0388 0.0303
O4 0.812 -2.836 1.748 -0.0129 -0.0029 -0.0055
Si5 2.677 -0.726 2.970 -0.0164 -0.0498 0.0177
O6 3.169 1.520 0.992 0.0648 0.0010 -0.0106
C7 1.548 3.228 0.407 0.0211 0.0462 -0.0469
C8 2.459 5.344 -1.312 0.0450 -0.0132 0.0287
O9 -0.567 3.026 0.991 -0.0817 0.0004 0.0261
H10 -2.835 -2.200 -4.829 0.0006 0.0160 0.0097
H11 -2.870 0.138 -2.391 -0.0343 0.0891 0.0196
H12 -0.146 -1.542 -3.047 0.0199 0.0108 -0.0020
H13 -5.002 -3.581 -0.668 0.0170 -0.0055 -0.0132
H14 -2.096 -5.490 -1.469 -0.0170 0.0332 0.0075
H15 -2.544 -4.259 3.192 0.0020 0.0257 -0.0296
H16 -2.483 -0.929 2.259 -0.0147 0.0111 -0.0003
H17 1.421 0.258 5.247 0.0070 0.0038 0.0025
H18 5.130 -2.100 3.298 -0.0083 0.0113 0.0008
H19 1.045 6.628 -1.788 -0.0278 0.0118 -0.0107
H20 3.423 4.507 -2.898 -0.0024 -0.0021 -0.0101
H21 3.956 6.483 -0.389 -0.0065 -0.0092 0.0008

# COC[C@@H]1C=C1OC(C)=O

Energy above the relaxed shape: 0.0155 hartree

atom x y z Fx Fy Fz
C1 -1.376 -4.550 -1.401 0.0252 0.0123 -0.0129
O2 -3.875 -3.861 -1.130 -0.0204 0.0305 -0.0017
C3 -4.251 -1.126 -1.234 -0.0251 -0.0253 0.0364
C4 -3.114 0.260 1.067 -0.0114 -0.0117 -0.0400
C5 -2.510 3.067 0.807 0.0475 -0.0431 0.0031
C6 -0.612 1.413 0.874 -0.0232 0.0336 0.0027
O7 1.865 0.808 0.920 -0.0019 0.0054 0.0001
C8 3.532 2.883 0.734 0.0219 -0.0724 0.0127
C9 6.210 1.956 1.006 -0.0209 0.0046 -0.0472
O10 2.834 4.915 0.416 -0.0238 0.0720 -0.0110
H11 -0.193 -3.922 0.159 0.0008 0.0002 0.0060
H12 -1.295 -6.572 -1.508 0.0003 -0.0099 -0.0014
H13 -0.468 -3.728 -3.131 -0.0093 -0.0063 0.0077
H14 -6.351 -0.882 -1.316 0.0173 -0.0029 0.0051
H15 -3.531 -0.352 -2.907 0.0172 0.0090 -0.0288
H16 -3.810 -0.538 2.756 -0.0051 -0.0049 0.0249
H17 -3.152 4.939 0.695 -0.0076 0.0158 -0.0005
H18 6.426 0.432 -0.395 0.0038 0.0043 0.0080
H19 7.436 3.511 0.549 0.0060 0.0023 0.0027
H20 6.459 1.242 2.813 0.0086 -0.0135 0.0342

# CC(C)/N=C/C=C\CF

Energy above the relaxed shape: 0.0480 hartree

atom x y z Fx Fy Fz
C1 -2.415 -3.356 -2.298 -0.0204 0.0003 0.0233
C2 -1.853 -2.408 0.410 -0.0509 0.0256 -0.0088
C3 -0.308 -4.228 1.759 0.0312 -0.0460 0.0713
N4 -0.455 -0.099 0.254 0.0184 0.0272 -0.0184
C5 -1.376 2.007 0.991 -0.0406 -0.0299 0.0319
C6 -0.306 4.475 1.007 0.0397 -0.0025 -0.0175
C7 2.029 4.897 0.155 0.0495 -0.0073 -0.0324
C8 4.018 2.932 -1.187 -0.1272 0.0155 0.0301
F9 5.929 4.189 -1.932 0.0760 0.0409 -0.0213
H10 -3.574 -1.995 -3.273 -0.0045 0.0055 -0.0040
H11 -3.498 -5.154 -2.213 0.0126 0.0095 -0.0021
H12 -0.663 -3.491 -3.273 0.0135 -0.0083 -0.0100
H13 -3.773 -2.029 1.445 0.0292 -0.0095 -0.0144
H14 0.175 -3.475 3.873 -0.0109 -0.0195 -0.0507
H15 -1.357 -6.114 1.987 0.0152 0.0271 -0.0018
H16 1.559 -4.676 0.824 -0.0214 0.0093 0.0075
H17 -3.182 1.993 2.060 -0.0019 -0.0052 -0.0094
H18 -1.324 6.036 1.723 -0.0144 0.0088 0.0072
H19 2.874 6.792 0.015 -0.0089 -0.0054 0.0076
H20 2.956 2.203 -2.765 -0.0009 -0.0095 -0.0074
H21 4.331 1.497 0.127 0.0166 -0.0263 0.0193